# Vibrations, computed (gas phase, harmonic)

## C=C[C@H](OC(=O)CC1CC1)c1ccc(C)cc1, C15H18O2

Frequencies (harmonic, cm-1): 16, 17, 23, 37, 58, 70, 80, 103, 132, 182, 196, 231, 279, 302, 322, 364, 371, 383, 414, 436, 504, 557, 582, 640, 648, 664, 732, 737, 779, 796, 821, 835, 849, 855, 869, 906, 928, 947, 966, 968, 983, 988, 1009, 1017, 1019, 1031, 1042, 1052, 1065, 1078, 1122, 1130, 1134, 1143, 1201, 1202, 1222, 1228, 1242, 1250, 1285, 1288, 1320, 1330, 1334, 1363, 1378, 1417, 1418, 1446, 1454, 1474, 1481, 1496, 1503, 1520, 1554, 1626, 1664, 1696, 1792, 3039, 3062, 3074, 3105, 3124, 3128, 3143, 3148, 3157, 3168, 3170, 3174, 3177, 3186, 3195, 3230, 3243, 3254
Zero-point energy: 184.9 kcal/mol
Entropy at 298.15 K (vibrations below 60 cm^-1 counted as 60): 562.0 J/(mol K)
Rotational constants (GHz): 0.537, 0.365, 0.268

## C=C[C@H](OC(=O)CC1CCC1)c1ccc(Cl)cc1, C15H17ClO2

Frequencies (harmonic, cm-1): 18, 31, 51, 67, 76, 88, 103, 125, 155, 182, 195, 233, 268, 290, 297, 334, 367, 416, 420, 456, 474, 536, 567, 595, 620, 639, 654, 733, 742, 755, 779, 798, 844, 847, 863, 887, 907, 925, 939, 950, 958, 968, 979, 983, 986, 1017, 1028, 1037, 1072, 1104, 1118, 1122, 1133, 1147, 1178, 1197, 1221, 1224, 1247, 1261, 1264, 1274, 1281, 1291, 1317, 1319, 1323, 1328, 1355, 1370, 1402, 1441, 1454, 1478, 1487, 1490, 1519, 1529, 1622, 1644, 1696, 1788, 3051, 3060, 3064, 3066, 3072, 3076, 3116, 3124, 3125, 3137, 3158, 3170, 3184, 3197, 3210, 3215, 3256
Zero-point energy: 180.4 kcal/mol
Entropy at 298.15 K (vibrations below 60 cm^-1 counted as 60): 559.9 J/(mol K)
Rotational constants (GHz): 0.501, 0.287, 0.232

## C=C[C@H](OC(=O)C[C@H]1CO1)C(=C)C, C10H14O3

Frequencies (harmonic, cm-1): 25, 39, 53, 61, 87, 93, 112, 179, 197, 207, 282, 305, 335, 370, 393, 473, 487, 539, 586, 618, 654, 710, 736, 802, 854, 877, 921, 928, 943, 951, 967, 972, 1011, 1019, 1036, 1047, 1079, 1102, 1118, 1136, 1165, 1176, 1242, 1286, 1292, 1304, 1319, 1321, 1325, 1370, 1418, 1449, 1450, 1460, 1466, 1487, 1506, 1536, 1694, 1708, 1805, 3036, 3055, 3081, 3102, 3114, 3129, 3131, 3146, 3158, 3159, 3171, 3210, 3236, 3255
Zero-point energy: 140.2 kcal/mol
Entropy at 298.15 K (vibrations below 60 cm^-1 counted as 60): 502.5 J/(mol K)
Rotational constants (GHz): 1.093, 0.526, 0.511

## C=C[C@H](OC(=O)C[C@@H]1CO1)C(=C)C, C10H14O3

Frequencies (harmonic, cm-1): 22, 44, 51, 69, 96, 98, 106, 170, 193, 211, 284, 311, 326, 365, 402, 469, 492, 537, 576, 618, 657, 716, 737, 801, 862, 880, 928, 931, 947, 959, 962, 971, 1008, 1015, 1023, 1056, 1075, 1102, 1119, 1132, 1165, 1177, 1247, 1284, 1292, 1299, 1320, 1326, 1329, 1378, 1414, 1448, 1456, 1457, 1466, 1484, 1504, 1536, 1692, 1708, 1805, 3041, 3055, 3089, 3106, 3114, 3126, 3133, 3144, 3152, 3159, 3167, 3210, 3234, 3247
Zero-point energy: 140.2 kcal/mol
Entropy at 298.15 K (vibrations below 60 cm^-1 counted as 60): 501.0 J/(mol K)
Rotational constants (GHz): 1.242, 0.492, 0.471

## C=C[C@H](OC(=O)C[C@H]1CO1)C(C)C, C10H16O3

Frequencies (harmonic, cm-1): 36, 42, 59, 74, 84, 102, 150, 183, 226, 242, 258, 277, 303, 352, 364, 378, 408, 458, 496, 567, 654, 694, 784, 798, 839, 867, 920, 933, 940, 943, 952, 974, 983, 1004, 1024, 1035, 1079, 1082, 1107, 1164, 1171, 1174, 1207, 1212, 1232, 1284, 1302, 1311, 1324, 1338, 1370, 1383, 1386, 1408, 1424, 1446, 1471, 1483, 1495, 1501, 1512, 1518, 1534, 1698, 1781, 3033, 3037, 3054, 3073, 3084, 3107, 3110, 3116, 3123, 3130, 3132, 3140, 3145, 3173, 3225, 3239
Zero-point energy: 155.4 kcal/mol
Entropy at 298.15 K (vibrations below 60 cm^-1 counted as 60): 503.4 J/(mol K)
Rotational constants (GHz): 1.334, 0.503, 0.442

## C=C[C@H](OC(=O)C[C@@H]1CO1)C(C)C, C10H16O3

Frequencies (harmonic, cm-1): 11, 30, 37, 58, 80, 90, 107, 191, 204, 232, 249, 276, 327, 339, 378, 385, 415, 430, 465, 546, 590, 689, 713, 841, 863, 877, 897, 921, 934, 950, 955, 974, 992, 1004, 1018, 1029, 1088, 1125, 1131, 1158, 1170, 1180, 1204, 1209, 1221, 1246, 1294, 1302, 1322, 1342, 1354, 1381, 1398, 1408, 1424, 1455, 1469, 1475, 1494, 1499, 1511, 1521, 1539, 1697, 1787, 3026, 3034, 3038, 3057, 3092, 3107, 3108, 3113, 3114, 3122, 3128, 3145, 3158, 3159, 3211, 3240
Zero-point energy: 154.9 kcal/mol
Entropy at 298.15 K (vibrations below 60 cm^-1 counted as 60): 513.0 J/(mol K)
Rotational constants (GHz): 1.554, 0.368, 0.326